## Calculated geometry (isolated molecules, Å, at the energy minimum)

23
C6H14O2Si
H -1.2147 1.2640 -3.6467
H 1.7247 1.5711 3.1729
H 0.9146 -0.2297 -1.9365
O -1.1342 0.5494 1.5865
C -0.1353 -0.5117 -1.8416
Si -0.9869 -0.1862 -3.4856
H -2.5831 0.4286 -0.0262
O -2.1849 0.0611 -0.8209
H -0.0887 -0.6380 -4.5706
C -0.3268 -0.1864 0.6742
H -0.7793 0.4214 2.4710
H 1.9949 0.1440 4.3172
C -0.7834 0.2564 -0.7054
H 1.3482 1.1422 0.7977
H -0.5389 -1.2582 0.7742
C 1.1537 0.0763 0.9331
C 1.7559 0.4999 3.3255
H -0.5526 1.3252 -0.8035
H 1.5716 -1.4131 2.5062
H -2.2616 -0.9096 -3.6120
H -0.1688 -1.5843 -1.6311
C 1.5300 -0.3451 2.3188
H 1.7455 -0.4771 0.2028
SMILES: C=CC[C@@H](O)[C@H](O)C[SiH3]

22
C11H9NS
S -0.2101 2.4719 -3.1172
C 1.1955 1.0947 -1.4886
H -2.8051 -1.8265 2.3978
C 1.8030 -0.6546 -0.0602
C -0.7339 -0.7600 -0.0668
C 0.5172 -1.4534 1.8719
H 1.4695 -1.6153 2.3612
C -0.6643 -1.7611 2.5342
C 0.9020 1.2053 -2.8209
H -0.8644 3.7258 -1.1310
N 2.1244 0.1687 -0.9812
H -0.7689 -0.3835 -1.0782
C 0.5318 2.0866 -0.7035
H -0.6336 -2.1536 3.5405
C -1.9130 -1.0878 0.5889
H 0.6489 2.1773 0.3654
H 2.6206 -1.2626 0.3236
H 1.2837 0.5985 -3.6238
H -2.8583 -0.9597 0.0812
C -0.2587 2.8991 -1.4607
C 0.4969 -0.9316 0.5759
C -1.8832 -1.5782 1.8914
SMILES: C(=N/c1ccsc1)/c1ccccc1

30
C12H16O2
H -1.2406 1.8269 2.9852
H -2.8871 1.2127 2.8252
H -2.4163 -0.1014 -0.6955
O 0.6491 0.1464 -3.9799
O 2.8025 0.7368 -3.8378
H -0.3698 -0.3991 2.5328
C -0.5188 -1.6075 0.7637
C 2.9681 0.0188 -1.1921
C 1.7778 -0.1403 -1.8969
H -0.2439 -2.5191 1.2982
C 1.8964 -0.8949 0.7624
C 1.6549 0.2467 -3.3228
H 3.8354 0.4308 -1.6843
H 3.9400 -0.2501 0.7002
C -2.7309 0.4905 0.1630
H -1.2658 -1.8917 0.0223
H -0.2540 -0.7899 -1.8489
H -1.9585 -1.0962 2.2779
C 0.6528 -0.6763 -1.2700
H 1.9496 -1.1932 1.8022
C 0.6961 -1.0593 0.0652
H -3.5679 -0.0244 0.6401
C -2.0474 1.6432 2.2754
H -2.3700 2.6031 1.8725
C -1.1188 -0.6161 1.7659
H 2.6034 0.9535 -4.7568
H -0.7592 1.1659 0.6395
C 3.0206 -0.3634 0.1435
H -3.0970 1.4456 -0.2132
C -1.6005 0.7022 1.1634
SMILES: CC(C)CCc1cccc(C(=O)O)c1

22
C9H8N2O3
O 2.3707 -3.8834 1.4836
C -1.1783 -0.3580 -1.5168
C -0.4236 2.9842 0.1391
H 0.1235 4.2859 1.6128
C -0.0245 -2.6129 -0.8269
H 0.2567 3.4887 -0.5504
C 0.4575 -0.6693 0.2203
N 1.5592 -3.9717 0.5773
C 0.8931 -2.7745 0.1529
H 1.0857 1.0559 1.3678
H -0.6700 2.9797 2.1668
C -1.1921 0.9804 -1.1742
O 1.2167 -1.6411 0.8119
C -0.3823 1.5018 -0.1440
H -1.8451 1.6575 -1.7093
H -0.4105 -3.3888 -1.4617
C -0.3296 -1.2104 -0.8000
O 1.2489 -4.9964 -0.0186
N 0.0197 3.2883 1.4939
C 0.4625 0.6693 0.5762
H -1.8075 -0.7348 -2.3101
H -1.4304 3.3494 -0.0906
SMILES: NCc1ccc2cc([N+](=O)[O-])oc2c1